Isomers (calculated, isolated molecules, 298.15 K)

C9H14O2 (±2 kJ/mol)

isomer: ΔH relative to the lowest isomer listed (kJ/mol)
CCC/C=C/C(=O)CC(C)=O: 14
COCC(=O)/C=C/CC1CC1: 174
C=C(C)/C(O)=C/C(=O)CCC: 0
CCC(=O)/C=C(\O)C1CCC1: 32

C13H23P (±1 kJ/mol)

C=C[C@H]1C[C@H](P(C)C)C[C@]2(C)C[C@H]2C1: 64
C=C[C@H]1C[C@H](P(C)C)C[C@@]2(C)C[C@H]2C1: 7
C=C[C@H]1C[C@H](P(C)C)C[C@]2(C)C[C@@H]2C1: 0
C=C[C@H]1C[C@@H](P(C)C)C[C@]2(C)C[C@@H]2C1: 9

C9H16OSi (±0.9 kJ/mol)

C#CC/C=C\OC[Si](C)(C)C: 4
C#CC/C=C/OC[Si](C)(C)C: 0

C17H21N5S (±1.4 kJ/mol)

C(=N\c1ccncc1CCCc1ccnnn1)/[C@H]1CCCSC1: 0
C(=N/c1ccncc1CCCc1ccnnn1)/[C@H]1CCCSC1: 16